Bond dissociation enthalpy by substituent (calculated, gas phase, 298.15 K, machine-learned potential, ±2 kJ/mol)

substituent: molecule; product; bond dissociation enthalpy (kJ/mol)
- nitro: O=C(O)c1cccc([N+](=O)[O-])c1; O=C(O)c1[c]c([N+](=O)[O-])ccc1 + [H]; 489
- H: O=C(O)c1ccccc1; O=C(O)c1[c]cccc1 + [H]; 476
- acetoxy: CC(=O)Oc1cccc(C(=O)O)c1; CC(=O)Oc1[c]c(C(=O)O)ccc1 + [H]; 481
- ethyl: CCc1cccc(C(=O)O)c1; CCc1[c]c(C(=O)O)ccc1 + [H]; 476
- ethynyl: C#Cc1cccc(C(=O)O)c1; C#Cc1[c]c(C(=O)O)ccc1 + [H]; 482
- 4-pyridyl: O=C(O)c1cccc(-c2ccncc2)c1; O=C(O)c1[c]c(-c2ccncc2)ccc1 + [H]; 476
- acetyl: CC(=O)c1cccc(C(=O)O)c1; CC(=O)c1[c]c(C(=O)O)ccc1 + [H]; 473
- methoxycarbonyl: COC(=O)c1cccc(C(=O)O)c1; COC(=O)c1[c]c(C(=O)O)ccc1 + [H]; 481

- methylthio: CSC(NC(C)=O)c1ccccc1; CSC(NC(C)=O)c1c[c]ccc1 + [H]; 472
- methylsulfonyl: CC(=O)NC(c1ccccc1)S(C)(=O)=O; CC(=O)NC(c1c[c]ccc1)S(C)(=O)=O + [H]; 473
- nitro: CC(=O)NC(c1ccccc1)[N+](=O)[O-]; CC(=O)NC(c1c[c]ccc1)[N+](=O)[O-] + [H]; 474
- dimethylamino: CC(=O)NC(c1ccccc1)N(C)C; CC(=O)NC(c1c[c]ccc1)N(C)C + [H]; 471
- H: CC(=O)NCc1ccccc1; CC(=O)NCc1c[c]ccc1 + [H]; 471
- methoxycarbonyl: COC(=O)C(NC(C)=O)c1ccccc1; COC(=O)C(NC(C)=O)c1c[c]ccc1 + [H]; 472
- carboxy: CC(=O)NC(C(=O)O)c1ccccc1; CC(=O)NC(C(=O)O)c1c[c]ccc1 + [H]; 472

- trifluoromethoxy: NCC(F)COC(F)(F)F; NC[CH]F + [CH2]OC(F)(F)F; 383
- difluoromethyl: NCC(F)CC(F)F; NC[CH]F + [CH2]C(F)F; 394
- allyl: C=CCCC(F)CN; [CH2]CC=C + NC[CH]F; 386
- 4-methylphenyl: Cc1ccc(CC(F)CN)cc1; [CH2]c1ccc(C)cc1 + NC[CH]F; 335
- ethynyl: C#CCC(F)CN; C#C[CH2] + NC[CH]F; 339
- H: CC(F)CN; [CH3] + NC[CH]F; 388